Computed conformers (isolated molecules, atoms numbered as in the SMILES, hydrogens last, from a machine-learned potential, ±0.1 kcal/mol):

O=C(O)/C=C\[C@H](O)[C@H]1CO1:

| conformer | shape | relative energy (kcal/mol) |
| --- | --- | --- |
| 1 | O1-C2-O3-H11 0°; O1-C2-C4-C5 -11°; C4-C5-C6-O7 -158°; C5-C6-O7-H15 -163°; C5-C6-C8-C9 85°; hydrogen bond O7-H···O10 2.17 Å | 0.00 |
| 2 | O1-C2-O3-H11 0°; O1-C2-C4-C5 10°; C4-C5-C6-O7 -63°; C5-C6-O7-H15 69°; C5-C6-C8-C9 -135°; hydrogen bond O7-H···O1 1.91 Å | 1.46 |
| 3 | O1-C2-O3-H11 -1°; O1-C2-C4-C5 172°; C4-C5-C6-O7 -157°; C5-C6-O7-H15 -165°; C5-C6-C8-C9 86°; hydrogen bond O7-H···O10 2.21 Å | 1.84 |
| 4 | O1-C2-O3-H11 -1°; O1-C2-C4-C5 3°; C4-C5-C6-O7 42°; C5-C6-O7-H15 -59°; C5-C6-C8-C9 -139°; hydrogen bond O7-H···O1 1.81 Å | 2.13 |
| 5 | O1-C2-O3-H11 0°; O1-C2-C4-C5 12°; C4-C5-C6-O7 -68°; C5-C6-O7-H15 76°; C5-C6-C8-C9 109°; hydrogen bond O7-H···O1 1.99 Å | 2.77 |

O=C(O)/C=C\[C@H](O)[C@@H]1CO1:

| conformer | shape | relative energy (kcal/mol) |
| --- | --- | --- |
| 1 | O1-C2-O3-H11 0°; O1-C2-C4-C5 -11°; C4-C5-C6-O7 -156°; C5-C6-O7-H15 -83°; C5-C6-C8-C9 154°; hydrogen bond O7-H···O10 2.15 Å | 0.00 |
| 2 | O1-C2-O3-H11 0°; O1-C2-C4-C5 -8°; C4-C5-C6-O7 -151°; C5-C6-O7-H15 -174°; C5-C6-C8-C9 -111° | 0.56 |
| 3 | O1-C2-O3-H11 0°; O1-C2-C4-C5 8°; C4-C5-C6-O7 -61°; C5-C6-O7-H15 72°; C5-C6-C8-C9 39°; hydrogen bond O7-H···O1 1.90 Å | 1.20 |
| 4 | O1-C2-O3-H11 -1°; O1-C2-C4-C5 171°; C4-C5-C6-O7 -152°; C5-C6-O7-H15 -80°; C5-C6-C8-C9 153°; hydrogen bond O7-H···O10 2.18 Å | 2.01 |
| 5 | O1-C2-O3-H11 0°; O1-C2-C4-C5 13°; C4-C5-C6-O7 -70°; C5-C6-O7-H15 73°; C5-C6-C8-C9 -84°; hydrogen bond O7-H···O1 2.00 Å | 2.03 |

C#CC/C=C\[C@H](O)CC(C)=O:

| conformer | shape | relative energy (kcal/mol) |
| --- | --- | --- |
| 1 | C2-C3-C4-C5 -100°; C4-C5-C6-O7 -157°; C5-C6-O7-H18 176°; C5-C6-C8-C9 -179°; C6-C8-C9-C10 174°; hydrogen bond O7-H···O11 2.10 Å | 0.00 |
| 2 | C2-C3-C4-C5 -101°; C4-C5-C6-O7 -163°; C5-C6-O7-H18 -68°; C5-C6-C8-C9 60°; C6-C8-C9-C10 -156°; hydrogen bond O7-H···O11 2.04 Å | 0.64 |
| 3 | C2-C3-C4-C5 114°; C4-C5-C6-O7 38°; C5-C6-O7-H18 176°; C5-C6-C8-C9 -175°; C6-C8-C9-C10 170°; hydrogen bond O7-H···O11 2.05 Å | 1.18 |
| 4 | C2-C3-C4-C5 125°; C4-C5-C6-O7 -131°; C5-C6-O7-H18 55°; C5-C6-C8-C9 -73°; C6-C8-C9-C10 165° | 1.28 |